Isomers, calculated (isolated molecules, 298.15 K)

**C7H16N2 (±0.19 kcal/mol)**

isomer	enthalpy above the lowest of these (kcal/mol)
CCC/C=N/CN(C)C	0.0
CCC/C=N\CN(C)C	3.1

**C7H11NO (±0.19 kcal/mol)**

isomer	enthalpy above the lowest of these (kcal/mol)
C=CC/C=N/CC(C)=O	0.0
C=CC/C=N\CC(C)=O	2.7

**C8H15N (±0.4 kcal/mol)**

isomer	enthalpy above the lowest of these (kcal/mol)
C/C=C/C=N/C(C)(C)C	0.0
C/N=C/C=C/C(C)(C)C	1.8

**C6H13NOS2 (±0.5 kcal/mol)**

isomer	enthalpy above the lowest of these (kcal/mol)
CCCSSCNC(C)=O	0.0
CN[C@@H]1CC[C@@](O)(S)SC1	18.5
CS[C@@H]1O[C@@H](CN)CCS1	24.6
CS[C@@H]1CN(SC)CCO1	39.6

**C7H9N (±0.4 kcal/mol)**

isomer	enthalpy above the lowest of these (kcal/mol)
CC/C=C/C=C\C#N	0.0
C#C/C=C\[C@@H]1C[C@@H]1N	47.1

**C19H28N2S2 (±0.3 kcal/mol)**

isomer	enthalpy above the lowest of these (kcal/mol)
CN(c1cccc2c1CCCS2)[C@@H]1CCCSC[C@@H]2NCC[C@H]21	0.0
CN(c1cccc2c1CCCS2)[C@@H]1CCCSC[C@H]2NCC[C@H]12	0.9
CN(c1cccc2c1CCCS2)[C@@H]1CCCSC[C@@H]2NCC[C@@H]21	1.3
CN(c1cccc2c1CCCS2)[C@@H]1CCCSC[C@H]2NCC[C@@H]12	3.6